Computed electron affinities of radicals (isolated molecules, 298.15 K, from a machine-learned potential, ±0.4 kcal/mol):

| radical | anion | electron affinity (kcal/mol) |
| --- | --- | --- |
| [C]#CCO[SiH3] | [C-]#CCO[SiH3] | 78.6 |